Calculated enthalpies of isomers (isolated molecules, 298.15 K):

C13H19BrFNO4 (±1.3 kJ/mol)

isomer: enthalpy above the lowest of these (kJ/mol)
- C=C[C@@]12CCN[C@]1(CC)[C@@](F)(C(=O)O)O[C@H](Br)[C@H]2OC: 0.0
- C=C[C@@]12CCN[C@@]1(CC)[C@](F)(C(=O)O)O[C@@H](Br)[C@H]2OC: 38.6
- C=C[C@@]12CCN[C@@]1(CC)[C@](F)(C(=O)O)O[C@@H](Br)[C@@H]2OC: 38.6
- C=C[C@@]12CCN[C@@]1(CC)[C@@](F)(C(=O)O)O[C@@H](Br)[C@H]2OC: 47.8

C8H11NO (±1.9 kJ/mol)

- CC(C)Oc1ccccn1: 0.0
- c1cc2c(o1)CCNCC2: 76.2
- CC(=O)C[C@@H]1CC[C@@H]1C#N: 80.6
- CN(C)/C=C/c1ccco1: 137.9
- C=CC/C=C/[C@@H](O)CC#N: 142.7
- CCc1ccc(NO)cc1: 142.7

C8H13NO2 (±0.9 kJ/mol)

- CC(=O)/C=N/C(=O)CC(C)C: 0.0
- CC(=O)/C=N\C(=O)CC(C)C: 10.2